Electron affinities of radicals, calculated (gas phase, 298.15 K, ±0.03 eV)

| radical | anion | electron affinity (eV) |
| --- | --- | --- |
| c1ncc(C[N]c2nsc3c2CCC3)nn1 | c1ncc(C[N-]c2nsc3c2CCC3)nn1 | 2.500 |